Enthalpies of homolysis (calculated, isolated molecules, 298.15 K, some bonds left out, ±3 kJ/mol):

CC(=O)NC1CCc2nocc2CC1[N+](=O)[O-]:

bond: radicals formed | enthalpy of homolysis (kJ/mol)
C-H: CC(=O)NC1CCc2no[c]c2CC1[N+](=O)[O-] + hydrogen atom, [H] | 497
N-H: CC(=O)[N]C1CCc2nocc2CC1[N+](=O)[O-] + hydrogen atom, [H] | 452
C-H: [CH2]C(=O)NC1CCc2nocc2CC1[N+](=O)[O-] + hydrogen atom, [H] | 419
C-H: CC(=O)NC1[CH]Cc2nocc2CC1[N+](=O)[O-] + hydrogen atom, [H] | 417
C-N: acetyl radical, C[C]=O + [NH]C1CCc2nocc2CC1[N+](=O)[O-] | 411
C-N: CC([NH])=O + O=[N+]([O-])C1[CH]CCc2nocc2C1 | 401
C-H: CC(=O)NC1CCc2nocc2C[C]1[N+](=O)[O-] + hydrogen atom, [H] | 400
C-H: CC(=O)NC1CCc2nocc2[CH]C1[N+](=O)[O-] + hydrogen atom, [H] | 398
C-H: CC(=O)NC1C[CH]c2nocc2CC1[N+](=O)[O-] + hydrogen atom, [H] | 392
C-H: CC(=O)N[C]1CCc2nocc2CC1[N+](=O)[O-] + hydrogen atom, [H] | 390
C-C: methyl radical, [CH3] + O=[C]NC1CCc2nocc2CC1[N+](=O)[O-] | 376

CC(=O)NC1CN(C)OC1(Cl)NC(C)=O:

N-H: CC(=O)[N]C1(Cl)ON(C)CC1NC(C)=O + hydrogen atom, [H] | 456
N-H: CC(=O)[N]C1CN(C)OC1(Cl)NC(C)=O + hydrogen atom, [H] | 455
C-H: [CH2]C(=O)NC1CN(C)OC1(Cl)NC(C)=O + hydrogen atom, [H] | 416
C-H: [CH2]C(=O)NC1(Cl)ON(C)CC1NC(C)=O + hydrogen atom, [H] | 412
C-N: acetyl radical, C[C]=O + CC(=O)NC1(Cl)ON(C)CC1[NH] | 407
C-N: CC([NH])=O + CC(=O)NC1(Cl)[CH]CN(C)O1 | 402
C-N: CC(=O)NC1CN(C)OC1([NH])Cl + acetyl radical, C[C]=O | 395
C-N: CC(=O)NC1CN(C)O[C]1Cl + CC([NH])=O | 393
C-H: CC(=O)NC1[CH]N(C)OC1(Cl)NC(C)=O + hydrogen atom, [H] | 392
C-H: CC(=O)N[C]1CN(C)OC1(Cl)NC(C)=O + hydrogen atom, [H] | 381
C-C: CC(=O)NC1CN(C)OC1(Cl)N[C]=O + methyl radical, [CH3] | 374
C-C: methyl radical, [CH3] + CC(=O)NC1(Cl)ON(C)CC1N[C]=O | 370
C-Cl: CC(=O)N[C]1ON(C)CC1NC(C)=O + chlorine atom, [Cl] | 321
C-N: CC(=O)NC1C[N]OC1(Cl)NC(C)=O + methyl radical, [CH3] | 285